## Computed effects of one substituent (isolated molecules, 298.15 K, machine-learned potential, ±1.9 kJ/mol)

### Bond dissociation enthalpy

substituent: molecule | product | bond dissociation enthalpy (kJ/mol)
2-furyl: COc1ccc(CC#Cc2ccco2)cc1 | [CH2]c1ccc(OC)cc1 + [C]#Cc1ccco1 | 434.6
2-thienyl: COc1ccc(CC#Cc2cccs2)cc1 | [CH2]c1ccc(OC)cc1 + [C]#Cc1cccs1 | 440.2
methylsulfinyl: COc1ccc(CC#CS(C)=O)cc1 | [CH2]c1ccc(OC)cc1 + [C]#CS(C)=O | 448.5
cyclopropyl: COc1ccc(CC#CC2CC2)cc1 | [CH2]c1ccc(OC)cc1 + [C]#CC1CC1 | 454.2
H: C#CCc1ccc(OC)cc1 | [C]#C + [CH2]c1ccc(OC)cc1 | 465.4
2-oxopropyl: COc1ccc(CC#CCC(C)=O)cc1 | [CH2]c1ccc(OC)cc1 + [C]#CCC(C)=O | 470.1

carbamoyl: NCc1ccc(C(N)=O)[nH]1 | NCc1c[c]c(C(N)=O)[nH]1 + [H] | 495.3
tert-butyl: CC(C)(C)c1ccc(CN)[nH]1 | CC(C)(C)c1[c]cc(CN)[nH]1 + [H] | 496.7
phenyl: NCc1ccc(-c2ccccc2)[nH]1 | NCc1c[c]c(-c2ccccc2)[nH]1 + [H] | 496.9
acetyl: CC(=O)c1ccc(CN)[nH]1 | CC(=O)c1[c]cc(CN)[nH]1 + [H] | 497.6
cyclopropyl: NCc1ccc(C2CC2)[nH]1 | NCc1c[c]c(C2CC2)[nH]1 + [H] | 497.9
isopropyl: CC(C)c1ccc(CN)[nH]1 | CC(C)c1[c]cc(CN)[nH]1 + [H] | 498.1
ethyl: CCc1ccc(CN)[nH]1 | CCc1[c]cc(CN)[nH]1 + [H] | 498.1
aminomethyl: NCc1ccc(CN)[nH]1 | NCc1[c]cc(CN)[nH]1 + [H] | 498.2
benzyl: NCc1ccc(Cc2ccccc2)[nH]1 | NCc1c[c]c(Cc2ccccc2)[nH]1 + [H] | 498.3
hydroxymethyl: NCc1ccc(CO)[nH]1 | NCc1c[c]c(CO)[nH]1 + [H] | 498.4
methyl: Cc1ccc(CN)[nH]1 | Cc1[c]cc(CN)[nH]1 + [H] | 498.4
H: NCc1ccc[nH]1 | NCc1c[c]c[nH]1 + [H] | 498.5
vinyl: C=Cc1ccc(CN)[nH]1 | C=Cc1[c]cc(CN)[nH]1 + [H] | 498.9
dimethylamino: CN(C)c1ccc(CN)[nH]1 | CN(C)c1[c]cc(CN)[nH]1 + [H] | 499.2
amino: NCc1ccc(N)[nH]1 | NCc1c[c]c(N)[nH]1 + [H] | 499.5
formyl: NCc1ccc(C=O)[nH]1 | NCc1c[c]c(C=O)[nH]1 + [H] | 499.6
methylthio: CSc1ccc(CN)[nH]1 | CSc1[c]cc(CN)[nH]1 + [H] | 500.2
mercapto: NCc1ccc(S)[nH]1 | NCc1c[c]c(S)[nH]1 + [H] | 500.9
acetamido: CC(=O)Nc1ccc(CN)[nH]1 | CC(=O)Nc1[c]cc(CN)[nH]1 + [H] | 501.1
ethynyl: C#Cc1ccc(CN)[nH]1 | C#Cc1[c]cc(CN)[nH]1 + [H] | 501.4
methoxycarbonyl: COC(=O)c1ccc(CN)[nH]1 | COC(=O)c1[c]cc(CN)[nH]1 + [H] | 501.5
methoxy: COc1ccc(CN)[nH]1 | COc1[c]cc(CN)[nH]1 + [H] | 501.9
carboxy: NCc1ccc(C(=O)O)[nH]1 | NCc1c[c]c(C(=O)O)[nH]1 + [H] | 502.0
hydroxy: NCc1ccc(O)[nH]1 | NCc1c[c]c(O)[nH]1 + [H] | 502.2
cyano: N#Cc1ccc(CN)[nH]1 | N#Cc1[c]cc(CN)[nH]1 + [H] | 503.1
trifluoromethyl: NCc1ccc(C(F)(F)F)[nH]1 | NCc1c[c]c(C(F)(F)F)[nH]1 + [H] | 503.1
bromo: NCc1ccc(Br)[nH]1 | NCc1c[c]c(Br)[nH]1 + [H] | 503.6
methylsulfonyl: CS(=O)(=O)c1ccc(CN)[nH]1 | CS(=O)(=O)c1[c]cc(CN)[nH]1 + [H] | 503.8
chloro: NCc1ccc(Cl)[nH]1 | NCc1c[c]c(Cl)[nH]1 + [H] | 504.2
acetoxy: CC(=O)Oc1ccc(CN)[nH]1 | CC(=O)Oc1[c]cc(CN)[nH]1 + [H] | 504.7
fluoro: NCc1ccc(F)[nH]1 | NCc1c[c]c(F)[nH]1 + [H] | 506.4
nitro: NCc1ccc([N+](=O)[O-])[nH]1 | NCc1c[c]c([N+](=O)[O-])[nH]1 + [H] | 507.4

### Loss of hydrogen from the alcohol

substituent: molecule | product | reaction enthalpy (kJ/mol)
benzyl: OOCC(O)CCc1ccccc1 | O=C(CCc1ccccc1)COO + [H][H] | 64.2
H: CC(O)COO | CC(=O)COO + [H][H] | 64.4
cyclopropyl: OOCC(O)CC1CC1 | O=C(COO)CC1CC1 + [H][H] | 65.4
aminomethyl: NCCC(O)COO | NCCC(=O)COO + [H][H] | 66.0
vinyl: C=CCC(O)COO | C=CCC(=O)COO + [H][H] | 67.2
acetyl: CC(=O)CC(O)COO | CC(=O)CC(=O)COO + [H][H] | 69.4
methylsulfonyl: CS(=O)(=O)CC(O)COO | CS(=O)(=O)CC(=O)COO + [H][H] | 72.1
methoxycarbonyl: COC(=O)CC(O)COO | COC(=O)CC(=O)COO + [H][H] | 73.1